Acidities, computed (gas phase, 298.15 K, ±0.6 kcal/mol)

O=C(Cc1ccc(F)cc1)Oc1ccccc1

ion formed,atom,deprotonation enthalpy (kcal/mol)
O=C([CH-]c1ccc(F)cc1)Oc1ccccc1,C,343.3

CN(CN)C(=O)CC(=O)O

ion formed,atom,deprotonation enthalpy (kcal/mol)
CN(CN)C(=O)CC(=O)[O-],O,332.9
CN(CN)C(=O)[CH-]C(=O)O,C,337.9